Tautomers (calculated, isolated molecules, 298.15 K, ±0.4 kcal/mol):

{"tautomer_a": "C=CC1=CCC(=O)S1", "tautomer_b": "C=Cc1ccc(O)s1", "delta_h_a_to_b_kcal_per_mol": 5.6, "delta_g_a_to_b_kcal_per_mol": 5.6, "b_at_equilibrium": "<1"}
{"tautomer_a": "CC=C1C=CC(=O)S1", "tautomer_b": "C=Cc1ccc(O)s1", "delta_h_a_to_b_kcal_per_mol": 12.5, "delta_g_a_to_b_kcal_per_mol": 12.6, "b_at_equilibrium": "<1"}